## Calculated isomers of C14H14F3N (gas phase, 298.15 K, machine-learned potential, ±1.2 kJ/mol)

| isomer | ΔH relative to the lowest isomer listed (kJ/mol) |
| --- | --- |
| NC/C=C/C=C\C=C/c1ccc(C(F)(F)F)cc1 | 16.9 |
| NC/C=C/C=C/C=C\c1ccc(C(F)(F)F)cc1 | 10.1 |
| NC/C=C/C=C\C=C\c1ccc(C(F)(F)F)cc1 | 5.9 |
| NC/C=C/C=C/C=C/c1ccc(C(F)(F)F)cc1 | 0.0 |